Conformers (calculated, gas phase, atoms numbered as in the SMILES, hydrogens last, machine-learned potential, ±0.1 kcal/mol)

C=C(C)CC(=O)[C@@H](O)c1cccs1

| conformer | shape | relative energy (kcal/mol) |
| --- | --- | --- |
| 1 | C1-C2-C4-C5 121°; C2-C4-C5-O6 116°; C4-C5-C7-O8 178°; C5-C7-O8-H22 -1°; C5-C7-C9-C10 105°; hydrogen bond O8-H···O6 1.96 Å | 0.00 |
| 2 | C1-C2-C4-C5 112°; C2-C4-C5-O6 100°; C4-C5-C7-O8 174°; C5-C7-O8-H22 1°; C5-C7-C9-C10 -70°; hydrogen bond O8-H···O6 1.96 Å | 0.63 |
| 3 | C1-C2-C4-C5 116°; C2-C4-C5-O6 -21°; C4-C5-C7-O8 174°; C5-C7-O8-H22 2°; C5-C7-C9-C10 112°; hydrogen bond O8-H···O6 1.97 Å | 0.67 |
| 4 | C1-C2-C4-C5 -105°; C2-C4-C5-O6 -68°; C4-C5-C7-O8 179°; C5-C7-O8-H22 -2°; C5-C7-C9-C10 -72°; hydrogen bond O8-H···O6 1.96 Å | 0.80 |

O=S(=O)(O)OC/C=C\CCl

| conformer | shape | relative energy (kcal/mol) |
| --- | --- | --- |
| 1 | O1-S2-O4-H11 149°; O1-S2-O5-C6 -164°; S2-O5-C6-C7 -84°; O5-C6-C7-C8 108°; C7-C8-C9-Cl10 -111° | 0.00 |
| 2 | O1-S2-O4-H11 -48°; O1-S2-O5-C6 -178°; S2-O5-C6-C7 -149°; O5-C6-C7-C8 84°; C7-C8-C9-Cl10 -98° | 2.13 |
| 3 | O1-S2-O4-H11 163°; O1-S2-O5-C6 36°; S2-O5-C6-C7 -96°; O5-C6-C7-C8 116°; C7-C8-C9-Cl10 112° | 2.61 |
| 4 | O1-S2-O4-H11 -176°; O1-S2-O5-C6 -99°; S2-O5-C6-C7 -86°; O5-C6-C7-C8 -39°; C7-C8-C9-Cl10 107° | 2.83 |
| 5 | O1-S2-O4-H11 32°; O1-S2-O5-C6 175°; S2-O5-C6-C7 166°; O5-C6-C7-C8 -119°; C7-C8-C9-Cl10 108° | 3.33 |

COc1csc([C@@H](N)CC[C@@H]2CCc3nnccc32)c1

| conformer | shape | relative energy (kcal/mol) |
| --- | --- | --- |
| 1 | C1-O2-C3-C4 0°; S5-C6-C7-N8 -18°; C6-C7-N8-H26 63°; C6-C7-C9-C10 -71°; C7-C9-C10-C11 148° | 0.00 |
| 2 | C1-O2-C3-C4 0°; S5-C6-C7-N8 137°; C6-C7-N8-H26 -177°; C6-C7-C9-C10 58°; C7-C9-C10-C11 -85° | 0.44 |
| 3 | C1-O2-C3-C4 0°; S5-C6-C7-N8 137°; C6-C7-N8-H26 -58°; C6-C7-C9-C10 67°; C7-C9-C10-C11 -162° | 0.97 |
| 4 | C1-O2-C3-C4 0°; S5-C6-C7-N8 -68°; C6-C7-N8-H26 -50°; C6-C7-C9-C10 58°; C7-C9-C10-C11 177° | 0.98 |

N#C[C@@H](O)/C=C/N

| conformer | shape | relative energy (kcal/mol) |
| --- | --- | --- |
| 1 | C2-C3-O4-H9 77°; C2-C3-C5-C6 -9°; C5-C6-N7-H12 -18° | 0.00 |
| 2 | C2-C3-O4-H9 164°; C2-C3-C5-C6 126°; C5-C6-N7-H12 155° | 1.47 |
| 3 | C2-C3-O4-H9 -65°; C2-C3-C5-C6 -9°; C5-C6-N7-H12 -17° | 1.56 |
| 4 | C2-C3-O4-H9 -49°; C2-C3-C5-C6 122°; C5-C6-N7-H12 -18° | 1.67 |
| 5 | C2-C3-O4-H9 63°; C2-C3-C5-C6 -139°; C5-C6-N7-H12 19° | 2.34 |

N#C[C@@H](O)/C=C\N

| conformer | shape | relative energy (kcal/mol) |
| --- | --- | --- |
| 1 | C2-C3-O4-H9 72°; C2-C3-C5-C6 179°; C5-C6-N7-H12 165°; hydrogen bond N7-H···O4 2.26 Å | 0.00 |
| 2 | C2-C3-O4-H9 87°; C2-C3-C5-C6 -34°; C5-C6-N7-H12 24° | 0.43 |
| 3 | C2-C3-O4-H9 -57°; C2-C3-C5-C6 -179°; C5-C6-N7-H12 30°; hydrogen bond N7-H···O4 2.22 Å | 1.39 |
| 4 | C2-C3-O4-H9 167°; C2-C3-C5-C6 107°; C5-C6-N7-H12 -29° | 3.03 |

O=[N+]([O-])[C@@H]1CCC[C@H](O)O1

| conformer | shape | relative energy (kcal/mol) |
| --- | --- | --- |
| 1 | O1-N2-C4-C5 -29°; C7-C8-O9-H19 -168°; N2 on C4 axial; O9 on C8 axial; hydrogen bond O9-H···O3 2.30 Å | 0.00 |
| 2 | O1-N2-C4-C5 -70°; C7-C8-O9-H19 -165°; hydrogen bond O9-H···O3 2.15 Å | 1.27 |